Relaxed molecules, computed positions (Å). Atoms in no particular order

| atom | x (Å) | y (Å) | z (Å) |
| --- | --- | --- | --- |
| B1 | -0.544 | -0.172 | 3.179 |
| H2 | 1.496 | 1.199 | -2.919 |
| Cl3 | 1.124 | 0.516 | -5.653 |
| H4 | -1.831 | -1.502 | 3.872 |
| C5 | -0.143 | -0.096 | 0.669 |
| H6 | -0.318 | -0.840 | -4.343 |
| H7 | -0.589 | -0.864 | -1.861 |
| H8 | -0.651 | 0.040 | 5.143 |
| C9 | 0.751 | 0.415 | -2.991 |
| O10 | -0.210 | 0.404 | 4.375 |
| C11 | 0.135 | 0.376 | 1.899 |
| H12 | 0.864 | 1.176 | 1.986 |
| C13 | 0.416 | -0.062 | -4.194 |
| C14 | 0.151 | -0.077 | -1.772 |
| H15 | 1.202 | 1.184 | -0.454 |
| O16 | -1.442 | -1.198 | 3.053 |
| C17 | 0.464 | 0.395 | -0.548 |
| H18 | -0.872 | -0.895 | 0.563 |

Bonds of each atom but hydrogen, with their lengths:
B1: O10 1.369, C11 1.549, O16 1.369
Cl3: C13 1.722
C5: C11 1.346, C17 1.446, H18 1.087
C9: H2 1.084, C13 1.337, C14 1.445
O10: B1 1.369, H8 0.957
C11: B1 1.549, C5 1.346, H12 1.086
C13: Cl3 1.722, H6 1.080, C9 1.337
C14: H7 1.084, C9 1.445, C17 1.349
O16: B1 1.369, H4 0.956
C17: C5 1.446, C14 1.349, H15 1.084

Double bonds: C5=C11, C9=C13, C14=C17

SMILES: OB(O)/C=C/C=C/C=C/Cl

Atoms in the order of the SMILES: O16, B1, O10, C11, C5, C17, C14, C9, C13, Cl3

---

| atom | x (Å) | y (Å) | z (Å) |
| --- | --- | --- | --- |
| H1 | 3.814 | 1.441 | 0.969 |
| H2 | 3.647 | 0.998 | -0.729 |
| C3 | -0.221 | -0.621 | -0.302 |
| O4 | 1.893 | -1.744 | -0.323 |
| C5 | 1.284 | -0.457 | -0.472 |
| H6 | -3.048 | 1.251 | -1.017 |
| H7 | 1.914 | -1.950 | 0.616 |
| H8 | 1.485 | -0.179 | -1.509 |
| O9 | -0.675 | -1.660 | -1.157 |
| H10 | -0.420 | -0.888 | 0.744 |
| O11 | -4.302 | -0.107 | 0.860 |
| H12 | 1.663 | 0.278 | 1.500 |
| C13 | -2.508 | 0.407 | -0.584 |
| C14 | 3.408 | 0.694 | 0.291 |
| H15 | -4.542 | -0.163 | 1.793 |
| H16 | 0.003 | -2.343 | -1.123 |
| O17 | -2.361 | 0.439 | 1.827 |
| H18 | -0.730 | 1.437 | 0.018 |
| H19 | 3.914 | -0.251 | 0.479 |
| C20 | -3.004 | 0.253 | 0.825 |
| H21 | -2.800 | -0.476 | -1.151 |
| H22 | 1.428 | 1.528 | 0.301 |
| C23 | 1.902 | 0.561 | 0.470 |
| C24 | -1.005 | 0.629 | -0.656 |
| H25 | -0.741 | 0.922 | -1.674 |

Bonds of each atom but hydrogen, with their lengths:
C3: C5 1.523, O9 1.420, H10 1.098, C24 1.517
O4: C5 1.432, H7 0.962
C5: C3 1.523, O4 1.432, H8 1.092, C23 1.518
O9: C3 1.420, H16 0.963
O11: H15 0.965, C20 1.347
C13: H6 1.092, C20 1.502, H21 1.089, C24 1.521
C14: H1 1.087, H2 1.091, H19 1.088, C23 1.522
O17: C20 1.205
C20: O11 1.347, C13 1.502, O17 1.205
C23: C5 1.518, H12 1.095, C14 1.522, H22 1.090
C24: C3 1.517, C13 1.521, H18 1.088, H25 1.092

Double bond: O17=C20

SMILES: CC[C@@H](O)[C@H](O)CCC(=O)O

Atoms in the order of the SMILES: C14, C23, C5, O4, C3, O9, C24, C13, C20, O17, O11